Dog cut from copper, Cu56, calculated

Root-mean-square spreads of the atoms along three axes (Å): as cut 5.6 × 2.6 × 1.6, relaxed 3.6 × 2.2 × 1.7

Energy released: 19.6 eV, error not measured

As cut (Å):
Cu (-9.00, 0.02, -1.80); Cu (-7.18, -1.78, -5.38); Cu (-7.17, -1.79, -1.82); Cu (-7.17, 0.02, -7.15); Cu (-7.18, -0.00, -3.61); Cu (-7.19, -0.02, 0.01); Cu (-7.19, 1.82, -5.41); Cu (-7.19, 1.77, -1.78); Cu (-7.19, 3.59, -7.15); Cu (-7.15, 3.59, -3.62); Cu (-5.41, -1.79, -7.19); Cu (-5.39, -1.86, -3.59); Cu (-5.37, -1.74, 0.02); Cu (-5.39, 0.01, -5.41); Cu (-5.41, 0.00, -1.81); Cu (-5.43, 1.81, -7.18); Cu (-5.39, 1.78, -3.60); Cu (-5.39, 1.81, -0.03); Cu (-3.60, -1.80, -1.78); Cu (-3.59, -0.01, -3.61); Cu (-3.63, -0.00, -0.02); Cu (-3.58, 1.78, -1.85); Cu (-1.78, -1.81, -0.00); Cu (-1.83, -0.02, -1.77); Cu (-1.79, 1.76, -0.01); Cu (0.01, -1.78, -1.83); Cu (-0.01, -0.01, -3.59); Cu (0.02, 0.00, -0.01); Cu (0.00, 1.79, -1.82); Cu (1.82, -1.83, 0.01); Cu (1.78, -0.01, -1.83); Cu (1.78, 1.80, 0.03); Cu (3.58, -1.81, -5.39); Cu (3.63, -1.80, -1.83); Cu (3.59, 0.02, -3.61); Cu (3.56, -0.03, -0.02); Cu (3.58, 1.82, -5.41); Cu (3.61, 1.80, -1.82); Cu (5.40, -1.83, -7.17); Cu (5.39, -1.82, -3.60); Cu (5.37, -1.79, -0.04); Cu (5.39, -0.00, -5.38); Cu (5.38, 0.00, -1.81); Cu (5.37, 0.03, 1.80); Cu (5.42, 1.79, -7.19); Cu (5.38, 1.80, -3.61); Cu (5.33, 1.79, -0.03); Cu (5.42, 3.56, -5.42); Cu (5.36, 3.56, -1.81); Cu (7.15, 0.02, 0.02); Cu (7.19, 0.02, 3.59); Cu (7.18, 1.80, -1.82); Cu (7.18, 1.81, 1.81); Cu (9.01, 0.02, 1.79); Cu (8.97, -0.02, 5.38); Cu (8.99, 1.79, 3.56)

Relaxed (Å):
Cu (-6.38, -1.18, -2.75); Cu (-3.88, -2.24, -5.89); Cu (-4.09, -1.70, -3.36); Cu (-4.43, 0.00, -6.99); Cu (-5.47, -0.50, -4.89); Cu (-4.54, -0.60, -1.20); Cu (-4.30, 1.66, -5.12); Cu (-5.22, 0.97, -2.91); Cu (-3.10, 3.67, -5.54); Cu (-3.61, 2.85, -3.13); Cu (-2.22, -0.87, -7.43); Cu (-1.32, -2.28, -5.70); Cu (-2.73, -2.23, -1.27); Cu (-2.82, -0.32, -5.16); Cu (-2.84, 0.49, -2.88); Cu (-2.47, 1.54, -6.79); Cu (-1.72, 2.02, -4.54); Cu (-3.48, 1.60, -0.84); Cu (-1.68, -1.66, -3.43); Cu (-0.52, 0.07, -5.83); Cu (-2.85, -0.40, 0.52); Cu (-1.49, 2.39, -2.02); Cu (-1.02, -2.13, 0.52); Cu (-1.18, -0.36, -1.24); Cu (-1.24, 1.52, 0.41); Cu (-0.35, -2.75, -1.79); Cu (-0.29, 0.44, -3.42); Cu (-1.04, -0.24, 2.18); Cu (0.53, 1.47, -1.26); Cu (0.77, -1.99, 2.23); Cu (0.65, -0.27, 0.49); Cu (1.31, 2.16, 0.90); Cu (0.68, -1.63, -4.28); Cu (1.40, -2.62, -0.08); Cu (1.22, -0.86, -1.88); Cu (1.35, 0.37, 2.68); Cu (0.47, 2.70, -3.56); Cu (2.03, 3.31, -1.68); Cu (1.69, 0.69, -5.03); Cu (1.97, -3.03, -2.55); Cu (2.88, -1.12, 1.28); Cu (3.01, -1.06, -3.64); Cu (3.44, -1.64, -1.10); Cu (3.47, 1.22, 1.84); Cu (4.15, 1.05, -4.40); Cu (2.35, 1.15, -2.83); Cu (2.79, 0.71, -0.49); Cu (2.78, 3.09, -4.15); Cu (4.31, 2.58, -2.29); Cu (4.95, -0.08, 0.25); Cu (5.60, 2.15, 1.14); Cu (4.64, 0.13, -2.21); Cu (3.56, 3.00, 0.13); Cu (6.22, 1.55, -1.10); Cu (7.65, 2.96, 0.23); Cu (5.63, 3.87, -0.70)

Ring cut from silver, Ag58

Root-mean-square spreads of the atoms along three axes (Å): as cut 5.7 × 5.4 × 1.0, relaxed 3.5 × 2.8 × 2.0

Energy released: 25.6 eV, error not measured

As cut (Å):
Ag (-8.12, -4.06, -0.03); Ag (-8.12, -2.03, 2.03); Ag (-8.18, 0.00, 0.01); Ag (-8.11, 2.00, 2.04); Ag (-6.07, -8.16, 2.01); Ag (-6.09, -6.09, 0.00); Ag (-6.06, -4.05, 2.03); Ag (-6.09, -2.08, 0.01); Ag (-6.09, -0.00, 2.03); Ag (-6.09, 2.01, 0.03); Ag (-6.13, 4.06, 2.02); Ag (-6.10, 6.14, 0.01); Ag (-4.06, -8.12, 0.00); Ag (-4.02, -6.11, 2.03); Ag (-4.05, -4.09, 0.03); Ag (-4.05, 2.01, 2.04); Ag (-4.06, 4.06, 0.00); Ag (-4.06, 6.09, 2.01); Ag (-2.03, -10.11, 0.02); Ag (-2.06, -8.13, 2.02); Ag (-2.02, -6.10, 0.02); Ag (-2.00, 4.02, 2.03); Ag (-2.01, 6.12, 0.02); Ag (-2.05, 8.12, 2.01); Ag (-0.04, -10.16, 2.04); Ag (0.00, -8.12, -0.01); Ag (0.01, -6.08, 2.00); Ag (0.03, 4.08, 0.00); Ag (-0.00, 6.06, 2.02); Ag (0.00, 8.10, 0.02); Ag (2.03, -10.16, 0.03); Ag (2.07, -8.12, 2.06); Ag (2.03, -6.10, -0.01); Ag (2.03, 4.06, 2.01); Ag (2.04, 6.08, -0.01); Ag (2.05, 8.14, 2.07); Ag (4.03, -10.16, 2.03); Ag (4.08, -8.09, 0.02); Ag (4.08, -6.06, 2.04); Ag (4.08, 4.10, 0.01); Ag (4.06, 6.12, 2.02); Ag (4.01, 8.11, -0.04); Ag (6.10, -8.16, 2.00); Ag (6.09, -6.09, -0.02); Ag (6.09, -4.09, 2.03); Ag (6.11, -2.06, -0.01); Ag (6.08, 0.00, 2.01); Ag (6.05, 2.02, -0.01); Ag (6.09, 4.02, 2.05); Ag (6.11, 6.09, -0.01); Ag (8.11, -6.07, 2.03); Ag (8.12, -4.04, -0.02); Ag (8.12, -2.02, 2.02); Ag (8.15, -0.02, -0.03); Ag (8.13, 2.01, 2.03); Ag (8.12, 4.06, -0.03); Ag (10.16, -2.06, -0.02); Ag (10.13, -0.01, 2.01)

Relaxed (Å):
Ag -4.59 -0.18 -1.12
Ag -4.83 -4.06 2.03
Ag -5.93 -1.73 0.71
Ag -5.70 -1.39 3.41
Ag -3.82 -2.94 -0.57
Ag -2.18 -1.47 -2.21
Ag -1.98 -4.10 2.82
Ag -2.25 0.00 0.18
Ag -3.79 -2.99 4.54
Ag -3.36 -1.83 1.98
Ag -3.34 -0.17 4.31
Ag -4.61 0.62 1.70
Ag -1.55 -4.22 -1.74
Ag -1.08 -2.46 0.36
Ag -0.07 0.34 -1.60
Ag -1.19 -2.03 4.76
Ag -1.10 -0.41 2.60
Ag -2.56 2.11 2.92
Ag -0.88 -6.83 -0.91
Ag -2.83 -5.29 0.47
Ag 0.46 -2.35 -2.26
Ag -0.83 0.97 4.94
Ag -2.53 1.36 -2.23
Ag -3.23 2.57 0.19
Ag -0.10 -5.04 0.98
Ag 1.14 -5.04 -1.70
Ag 1.06 -0.50 0.96
Ag 1.29 -0.67 4.08
Ag -0.07 3.30 3.59
Ag -0.70 3.25 -1.13
Ag 1.74 -6.89 0.26
Ag 0.49 -2.92 2.68
Ag 1.75 -3.00 0.10
Ag 1.83 1.85 5.20
Ag -0.45 1.87 1.13
Ag -1.54 4.36 1.45
Ag 2.49 -4.83 2.09
Ag 3.73 -5.03 -0.40
Ag 3.11 -2.07 2.45
Ag 1.83 1.97 -0.51
Ag 1.92 1.71 2.50
Ag 1.27 4.10 1.18
Ag 5.17 -4.00 1.84
Ag 3.17 -3.18 -2.43
Ag 3.75 0.27 0.96
Ag 2.54 -0.62 -1.48
Ag 3.90 0.28 3.87
Ag 4.40 1.50 -1.44
Ag 3.94 3.06 3.69
Ag 3.94 3.06 0.92
Ag 4.45 -2.22 -0.05
Ag 5.17 -1.09 -2.42
Ag 7.20 -2.52 0.41
Ag 6.32 0.06 -0.14
Ag 5.73 -1.26 2.41
Ag 5.91 1.54 2.28
Ag 5.86 -3.79 -1.70
Ag 8.16 -0.17 1.83

Spider cut from zinc oxide, Zn14O14, heated, 1.5 ps at each temperature

| temperature (K) | bonds left from before heating | pieces | outcome |
| --- | --- | --- | --- |
| 300 | 95% | 1 | bends but holds |
| 700 | 92% | 1 | bends but holds |
| 1100 | 84% | 1 | rearranges |
| 1600 | 65% | 1 | loses its order and draws into a ball |
| 2200 | 62% | 1 | loses its order and draws into a ball |

Relaxed (Å):
O (-4.58, -7.00, 0.95); Zn (-3.99, -5.33, 0.85); O (-3.51, -3.67, 0.79); Zn (-2.08, -2.90, 0.04); Zn (-1.92, 4.24, -0.86); Zn (-2.13, 6.63, -0.52); O (1.85, -4.73, 1.07); O (-0.48, -3.14, -0.91); O (-1.99, -0.89, 0.13); O (-1.52, 2.47, -1.08); O (-0.55, 5.58, -1.07); Zn (1.23, -3.43, -0.01); Zn (0.11, -1.56, -1.64); Zn (-1.21, 0.84, -0.09); Zn (-0.03, 2.06, -2.27); Zn (1.02, 4.65, -1.26); O (0.06, 0.27, -1.64); O (1.41, 3.21, -2.53); O (0.35, 1.09, 1.16); O (2.19, 3.82, 0.06); Zn (1.53, 0.05, 0.04); Zn (2.72, 2.45, -1.37); Zn (1.21, 2.65, 0.99); O (1.90, -1.72, -0.65); O (3.16, 0.78, -0.74); Zn (3.53, -0.94, -1.51); O (4.57, -1.80, -2.69); Zn (6.20, -1.28, -3.22)